**Tautomeric equilibria, calculated (isolated molecules, 298.15 K, ±1.3 kJ/mol)**

tautomer A: tautomer B | ΔH (A to B) (kJ/mol) | ΔG (A to B) (kJ/mol)
NC(=O)CC1CC1: N=C(O)CC1CC1 | 41 | 46
NC(O)=CC1CC1: N=C(O)CC1CC1 | -47 | -47
NC(O)=CC1CCC1: N=C(O)CC1CCC1 | -50 | -48
NC(=O)CC1CCC1: N=C(O)CC1CCC1 | 47 | 49
NC(=O)C=CO: N=C(O)CC=O | 65 | 65
NC(=O)CC=O: N=C(O)CC=O | 54 | 55
N=C(O)C=CO: N=C(O)CC=O | -4 | -7
NC(O)=CC=O: N=C(O)CC=O | 44 | 40
NC(O)=CC=C(O)O: N=C(O)CCC(=O)O | -129 | -127
NC(O)=CCC(=O)O: N=C(O)CCC(=O)O | -37 | -37
NC(=O)CCC(=O)O: N=C(O)CCC(=O)O | 52 | 54
N=C(O)CC=C(O)O: N=C(O)CCC(=O)O | -98 | -98
NC(O)=CCCl: N=C(O)CCCl | -37 | -37
NC(=O)CCCl: N=C(O)CCCl | 50 | 51
NC(O)=CCF: N=C(O)CCF | -39 | -39
NC(=O)CCF: N=C(O)CCF | 51 | 52